# Reaction enthalpies from bond strengths (computed, isolated molecules, 298.15 K, bond dissociation enthalpies in kJ/mol, machine-learned potential, ±2 kJ/mol)

CS(=O)(=O)CC#CC(F)F + hydrogen fluoride, F → fluoroform, FC(F)F + C#CCS(C)(=O)=O; broken C-C in CS(=O)(=O)CC#CC(F)F 516, F-H in hydrogen fluoride, F 570; formed C-F in fluoroform, FC(F)F 534, C-H in C#CCS(C)(=O)=O 561; ΔH 1086 - 1095 = -9 kJ/mol